## Conformers, computed (gas phase, atoms numbered as in the SMILES, hydrogens last, from a machine-learned potential, ±0.4 kJ/mol)

### CN[C@H]1CC[C@H](N(C)C)O1

| conformer | shape | relative energy (kJ/mol) |
| --- | --- | --- |
| 1 | C1-N2-C3-C4 179°; C5-C6-N7-C8 168° | 0.00 |
| 2 | C1-N2-C3-C4 -62°; C5-C6-N7-C8 -58° | 2.12 |
| 3 | C1-N2-C3-C4 179°; C5-C6-N7-C8 65° | 3.42 |
| 4 | C1-N2-C3-C4 -66°; C5-C6-N7-C8 -66° | 5.01 |
| 5 | C1-N2-C3-C4 -63°; C5-C6-N7-C8 -176° | 8.58 |

### CN[C@H]1CC[C@H](N(C)c2ccccc2[C@H](C)c2cccnc2)NC1

| conformer | shape | relative energy (kJ/mol) |
| --- | --- | --- |
| 1 | C1-N2-C3-C4 68°; C5-C6-N7-C8 173°; C6-N7-C9-C10 50°; C13-C14-C15-C16 16°; C14-C15-C17-C18 57°; N2 on C3 equatorial; N7 on C6 equatorial | 0.00 |
| 2 | C1-N2-C3-C4 65°; C5-C6-N7-C8 -72°; C6-N7-C9-C10 108°; C13-C14-C15-C16 40°; C14-C15-C17-C18 26°; N2 on C3 equatorial; N7 on C6 equatorial | 8.33 |
| 3 | C1-N2-C3-C4 66°; C5-C6-N7-C8 167°; C6-N7-C9-C10 -73°; C13-C14-C15-C16 14°; C14-C15-C17-C18 -128°; N2 on C3 equatorial; N7 on C6 equatorial | 12.87 |
| 4 | C1-N2-C3-C4 166°; C5-C6-N7-C8 175°; C6-N7-C9-C10 61°; C13-C14-C15-C16 -77°; C14-C15-C17-C18 -73°; N2 on C3 equatorial; N7 on C6 equatorial | 20.29 |
| 5 | C1-N2-C3-C4 66°; C5-C6-N7-C8 -76°; C6-N7-C9-C10 73°; C13-C14-C15-C16 75°; C14-C15-C17-C18 -58°; N2 on C3 equatorial; N7 on C6 equatorial | 21.89 |

### CN[C@H]1CC[C@@H](N(C)c2ccccc2[C@H](C)c2cccnc2)NC1

| conformer | shape | relative energy (kJ/mol) |
| --- | --- | --- |
| 1 | C1-N2-C3-C4 169°; C5-C6-N7-C8 -67°; C6-N7-C9-C10 43°; C13-C14-C15-C16 75°; C14-C15-C17-C18 -98°; N2 on C3 equatorial; N7 on C6 axial | 0.00 |
| 2 | C1-N2-C3-C4 66°; C5-C6-N7-C8 59°; C6-N7-C9-C10 -80°; C13-C14-C15-C16 -114°; C14-C15-C17-C18 -56° | 20.46 |
| 3 | C1-N2-C3-C4 67°; C5-C6-N7-C8 62°; C6-N7-C9-C10 -101°; C13-C14-C15-C16 63°; C14-C15-C17-C18 -67° | 23.27 |
| 4 | C1-N2-C3-C4 65°; C5-C6-N7-C8 -176°; C6-N7-C9-C10 -61°; C13-C14-C15-C16 14°; C14-C15-C17-C18 51° | 29.69 |
| 5 | C1-N2-C3-C4 -65°; C5-C6-N7-C8 60°; C6-N7-C9-C10 -79°; C13-C14-C15-C16 -112°; C14-C15-C17-C18 130° | 30.49 |

### CN[C@H]1CC[C@H](NC(=O)Nc2ccccn2)[C@@H](S)C1

| conformer | shape | relative energy (kJ/mol) |
| --- | --- | --- |
| 1 | C1-N2-C3-C4 167°; C5-C6-N7-C8 138°; C6-N7-C8-O9 -12°; N7-C8-N10-C11 178°; C8-N10-C11-C12 6°; N2 on C3 equatorial; N7 on C6 equatorial; S18 on C17 equatorial | 0.00 |
| 2 | C1-N2-C3-C4 171°; C5-C6-N7-C8 167°; C6-N7-C8-O9 -6°; N7-C8-N10-C11 -9°; C8-N10-C11-C12 -175°; hydrogen bond N7-H···N16 1.90 Å | 6.78 |
| 3 | C1-N2-C3-C4 -68°; C5-C6-N7-C8 79°; C6-N7-C8-O9 -10°; N7-C8-N10-C11 178°; C8-N10-C11-C12 7°; N2 on C3 equatorial; N7 on C6 equatorial; S18 on C17 equatorial | 7.31 |
| 4 | C1-N2-C3-C4 -72°; C5-C6-N7-C8 120°; C6-N7-C8-O9 -151°; N7-C8-N10-C11 -179°; C8-N10-C11-C12 9°; N2 on C3 equatorial; N7 on C6 equatorial; S18 on C17 equatorial | 7.36 |
| 5 | C1-N2-C3-C4 -70°; C5-C6-N7-C8 -70°; C6-N7-C8-O9 9°; N7-C8-N10-C11 -178°; C8-N10-C11-C12 -11°; N2 on C3 equatorial; N7 on C6 equatorial; S18 on C17 equatorial | 7.46 |

### CN[C@H]1CC[C@H](NCc2ccnnn2)C1

| conformer | shape | relative energy (kJ/mol) |
| --- | --- | --- |
| 1 | C1-N2-C3-C4 78°; C5-C6-N7-C8 -179°; C6-N7-C8-C9 98°; N7-C8-C9-C10 33° | 0.00 |
| 2 | C1-N2-C3-C4 174°; C5-C6-N7-C8 72°; C6-N7-C8-C9 -99°; N7-C8-C9-C10 -32° | 0.46 |
| 3 | C1-N2-C3-C4 173°; C5-C6-N7-C8 -178°; C6-N7-C8-C9 -74°; N7-C8-C9-C10 -27° | 0.64 |
| 4 | C1-N2-C3-C4 70°; C5-C6-N7-C8 64°; C6-N7-C8-C9 79°; N7-C8-C9-C10 18° | 1.54 |
| 5 | C1-N2-C3-C4 68°; C5-C6-N7-C8 172°; C6-N7-C8-C9 173°; N7-C8-C9-C10 -22° | 3.41 |

### CN[C@H]1CC[C@H](NO)[C@H]2CNN[C@@H]21

| conformer | shape | relative energy (kJ/mol) |
| --- | --- | --- |
| 1 | C1-N2-C3-C4 67°; C5-C6-N7-O8 73°; C6-N7-O8-H25 -124°; N2 on C3 equatorial; N7 on C6 equatorial; C10 on C9 equatorial; N12 on C13 equatorial | 0.00 |
| 2 | C1-N2-C3-C4 77°; C5-C6-N7-O8 56°; C6-N7-O8-H25 125°; N2 on C3 equatorial; N7 on C6 equatorial; C10 on C9 equatorial; N12 on C13 equatorial | 0.73 |
| 3 | C1-N2-C3-C4 77°; C5-C6-N7-O8 -73°; C6-N7-O8-H25 125°; N2 on C3 equatorial; N7 on C6 equatorial; C10 on C9 equatorial; N12 on C13 equatorial | 1.61 |
| 4 | C1-N2-C3-C4 -69°; C5-C6-N7-O8 164°; C6-N7-O8-H25 128°; N2 on C3 equatorial; N7 on C6 equatorial; C10 on C9 equatorial; N12 on C13 equatorial | 6.39 |
| 5 | C1-N2-C3-C4 72°; C5-C6-N7-O8 163°; C6-N7-O8-H25 128°; N2 on C3 equatorial; N7 on C6 equatorial; C10 on C9 equatorial; N12 on C13 equatorial | 8.85 |